Acidities (computed, isolated molecules, 298.15 K, machine-learned potential, ±2 kJ/mol):

CC(=O)C1CCCC(C(N)=O)O1

| ion formed | atom | deprotonation enthalpy (kJ/mol) |
| --- | --- | --- |
| CC(=O)C1CCCC(C([NH-])=O)O1 | N | 1476 |
| [CH2-]C(=O)C1CCCC(C(N)=O)O1 | C | 1501 |
| CC(=O)[C-]1CCCC(C(N)=O)O1 | C | 1508 |
| CC(=O)C1CCC[C-](C(N)=O)O1 | C | 1551 |

NCc1ccccc1C(N)=O

| ion formed | atom | deprotonation enthalpy (kJ/mol) |
| --- | --- | --- |
| [NH-]C(=O)c1ccccc1CN | N | 1474 |

COCC(O)C(O)c1ccc(C(F)(F)F)cc1

| ion formed | atom | deprotonation enthalpy (kJ/mol) |
| --- | --- | --- |
| COCC(O)C([O-])c1ccc(C(F)(F)F)cc1 | O | 1462 |
| COCC([O-])C(O)c1ccc(C(F)(F)F)cc1 | O | 1468 |

CC(=O)Nc1nc2ccc(C=O)cc2[nH]1

| ion formed | atom | deprotonation enthalpy (kJ/mol) |
| --- | --- | --- |
| CC(=O)Nc1nc2ccc(C=O)cc2[n-]1 | N | 1367 |
| CC(=O)[N-]c1nc2ccc(C=O)cc2[nH]1 | N | 1376 |
| [CH2-]C(=O)Nc1nc2ccc(C=O)cc2[nH]1 | C | 1451 |

CC(C)c1ccc2c(C(=O)O)c[nH]c2c1

| ion formed | atom | deprotonation enthalpy (kJ/mol) |
| --- | --- | --- |
| CC(C)c1ccc2c(C(=O)O)c[n-]c2c1 | N | 1408 |
| CC(C)c1ccc2c(C(=O)[O-])c[nH]c2c1 | O | 1440 |

NCc1cccc(CCF)c1

| ion formed | atom | deprotonation enthalpy (kJ/mol) |
| --- | --- | --- |
| [NH-]Cc1cccc(CCF)c1 | N | 1623 |